# Computed reaction thermochemistry (isolated molecules, 298.15 K, ±0.6 kcal/mol)

| reaction | ΔH (kcal/mol) |
| --- | --- |
| C=C(C)NCC(=O)O + bromine, BrBr = CC(Br)(CBr)NCC(=O)O | -28.5 |
| C=CCNCC(=O)O + methane, C = C=CCNC + acetic acid, CC(=O)O | 3.1 |
| CC(=O)CNCC(=O)O + water, O = CC(O)(O)CNCC(=O)O | -7.6 |
| CC(=O)NNCC(=O)O + chlorine, ClCl = CC(=O)NNC(Cl)C(=O)O + hydrogen chloride, Cl | -28.0 |